Bond strengths (calculated, gas phase, 298.15 K, ±0.5 kcal/mol)

**CC#Cc1ccc(C2CC2)cc1**

bond	radicals formed	bond dissociation enthalpy (kcal/mol)
C-C	methyl radical ([CH3]) + [C]#Cc1ccc(C2CC2)cc1	121.9
C-C	[C]#CC + [c]1ccc(C2CC2)cc1	140.0
C-C	CC#Cc1cc[c]cc1 + [CH]1CC1	112.9
C-H	[CH2]C#Cc1ccc(C2CC2)cc1 + hydrogen atom ([H])	88.0
C-H	CC#Cc1[c]cc(C2CC2)cc1 + hydrogen atom ([H])	113.5
C-H	CC#Cc1c[c]c(C2CC2)cc1 + hydrogen atom ([H])	112.1
C-H	CC#Cc1ccc([C]2CC2)cc1 + hydrogen atom ([H])	96.5
C-H	CC#Cc1ccc(C2[CH]C2)cc1 + hydrogen atom ([H])	108.2

**NC(Cc1ccccc1)C(=O)NCO**

bond	radicals formed	bond dissociation enthalpy (kcal/mol)
C-N	amino radical ([NH2]) + O=C([CH]Cc1ccccc1)NCO	83.4
C-C	N[CH]C(=O)NCO + benzyl radical ([CH2]c1ccccc1)	65.8
C-C	[CH2]C(N)C(=O)NCO + phenyl radical ([c]1ccccc1)	104.8
C-C	N[CH]Cc1ccccc1 + O=[C]NCO	84.8
C-N	NC([C]=O)Cc1ccccc1 + [NH]CO	99.7
C-N	[NH]C(=O)C(N)Cc1ccccc1 + [CH2]O	101.0
C-O	[CH2]NC(=O)C(N)Cc1ccccc1 + hydroxyl radical ([OH])	91.8
N-H	[NH]C(Cc1ccccc1)C(=O)NCO + hydrogen atom ([H])	100.7
C-H	N[C](Cc1ccccc1)C(=O)NCO + hydrogen atom ([H])	85.9
C-H	NC([CH]c1ccccc1)C(=O)NCO + hydrogen atom ([H])	90.0
C-H	NC(Cc1[c]cccc1)C(=O)NCO + hydrogen atom ([H])	112.9
C-H	NC(Cc1c[c]ccc1)C(=O)NCO + hydrogen atom ([H])	112.6
C-H	NC(Cc1cc[c]cc1)C(=O)NCO + hydrogen atom ([H])	112.9
N-H	NC(Cc1ccccc1)C(=O)[N]CO + hydrogen atom ([H])	112.8
C-H	NC(Cc1ccccc1)C(=O)N[CH]O + hydrogen atom ([H])	92.4
O-H	NC(Cc1ccccc1)C(=O)NC[O] + hydrogen atom ([H])	107.2

**C#CC(N)CF**

bond	radicals formed	bond dissociation enthalpy (kcal/mol)
C-C	[C]#C + N[CH]CF	114.6
C-N	C#C[CH]CF + amino radical ([NH2])	75.6
C-C	C#C[CH]N + [CH2]F	73.7
C-F	C#CC([CH2])N + fluorine atom ([F])	113.4
C-H	[C]#CC(N)CF + hydrogen atom ([H])	133.0
C-H	C#C[C](N)CF + hydrogen atom ([H])	80.3
N-H	C#CC([NH])CF + hydrogen atom ([H])	102.3
C-H	C#CC(N)[CH]F + hydrogen atom ([H])	101.4